Computed conformers (isolated molecules, atoms numbered as in the SMILES, hydrogens last, from a machine-learned potential, ±0.4 kJ/mol)

O=C(O[C@H]1C[C@H]2CSCC[C@@H]21)[C@@H]1CCSCO1

{"conformer": "1", "shape": "O1-C2-O3-C4 1°; C2-O3-C4-C5 179°; O1-C2-C12-C13 -32°; C5 on C6 equatorial; C4 on C11 equatorial; C2 on C12 axial", "delta_e_kj_per_mol": 0.0}
{"conformer": "2", "shape": "O1-C2-O3-C4 1°; C2-O3-C4-C5 -177°; O1-C2-C12-C13 -17°", "delta_e_kj_per_mol": 14.3}
{"conformer": "3", "shape": "O1-C2-O3-C4 4°; C2-O3-C4-C5 179°; O1-C2-C12-C13 -31°", "delta_e_kj_per_mol": 14.5}
{"conformer": "4", "shape": "O1-C2-O3-C4 -1°; C2-O3-C4-C5 -175°; O1-C2-C12-C13 115°", "delta_e_kj_per_mol": 14.6}

O=C(O[C@H]1C[C@@H]2CSCC[C@H]21)[C@H]1CCSCO1

{"conformer": "1", "shape": "O1-C2-O3-C4 -7°; C2-O3-C4-C5 -176°; O1-C2-C12-C13 -14°; C5 on C6 equatorial; C4 on C11 equatorial; C2 on C12 equatorial", "delta_e_kj_per_mol": 0.0}
{"conformer": "2", "shape": "O1-C2-O3-C4 -1°; C2-O3-C4-C5 -177°; O1-C2-C12-C13 -108°; C5 on C6 equatorial; C4 on C11 equatorial; C2 on C12 equatorial", "delta_e_kj_per_mol": 2.0}
{"conformer": "3", "shape": "O1-C2-O3-C4 -3°; C2-O3-C4-C5 82°; O1-C2-C12-C13 5°; C5 on C6 equatorial; C4 on C11 equatorial; C2 on C12 equatorial", "delta_e_kj_per_mol": 4.0}
{"conformer": "4", "shape": "O1-C2-O3-C4 -4°; C2-O3-C4-C5 179°; O1-C2-C12-C13 12°", "delta_e_kj_per_mol": 11.9}

O=C(O[C@H]1C[C@@H]2CSCC[C@H]21)[C@@H]1CCSCO1

{"conformer": "1", "shape": "O1-C2-O3-C4 -2°; C2-O3-C4-C5 179°; O1-C2-C12-C13 105°; C5 on C6 equatorial; C4 on C11 equatorial; C2 on C12 axial", "delta_e_kj_per_mol": 0.0}
{"conformer": "2", "shape": "O1-C2-O3-C4 -3°; C2-O3-C4-C5 -177°; O1-C2-C12-C13 -29°; C5 on C6 equatorial; C4 on C11 equatorial; C2 on C12 axial", "delta_e_kj_per_mol": 1.7}
{"conformer": "3", "shape": "O1-C2-O3-C4 -2°; C2-O3-C4-C5 -178°; O1-C2-C12-C13 -91°; C5 on C6 equatorial; C4 on C11 equatorial; C2 on C12 equatorial", "delta_e_kj_per_mol": 1.9}
{"conformer": "4", "shape": "O1-C2-O3-C4 -4°; C2-O3-C4-C5 -178°; O1-C2-C12-C13 -101°; C5 on C6 equatorial; C4 on C11 equatorial; C2 on C12 equatorial", "delta_e_kj_per_mol": 2.1}
{"conformer": "5", "shape": "O1-C2-O3-C4 2°; C2-O3-C4-C5 -177°; O1-C2-C12-C13 5°; C5 on C6 equatorial; C4 on C11 equatorial; C2 on C12 equatorial", "delta_e_kj_per_mol": 3.3}

O=C(O[C@H]1C[C@H]2NCCCC[C@H]21)c1ccno1

{"conformer": "1", "shape": "O1-C2-O3-C4 0°; C2-O3-C4-C5 179°; O1-C2-C13-C14 -1°", "delta_e_kj_per_mol": 0.0}
{"conformer": "2", "shape": "O1-C2-O3-C4 -1°; C2-O3-C4-C5 -180°; O1-C2-C13-C14 179°", "delta_e_kj_per_mol": 1.5}
{"conformer": "3", "shape": "O1-C2-O3-C4 0°; C2-O3-C4-C5 180°; O1-C2-C13-C14 180°", "delta_e_kj_per_mol": 1.5}
{"conformer": "4", "shape": "O1-C2-O3-C4 1°; C2-O3-C4-C5 74°; O1-C2-C13-C14 -1°", "delta_e_kj_per_mol": 2.7}
{"conformer": "5", "shape": "O1-C2-O3-C4 1°; C2-O3-C4-C5 75°; O1-C2-C13-C14 -180°", "delta_e_kj_per_mol": 4.7}

O=C(O[C@H]1C[C@H]2NCCCC[C@@H]21)c1ccno1

{"conformer": "1", "shape": "O1-C2-O3-C4 -1°; C2-O3-C4-C5 -180°; O1-C2-C13-C14 0°", "delta_e_kj_per_mol": 0.0}
{"conformer": "2", "shape": "O1-C2-O3-C4 -1°; C2-O3-C4-C5 -180°; O1-C2-C13-C14 179°", "delta_e_kj_per_mol": 0.8}
{"conformer": "3", "shape": "O1-C2-O3-C4 0°; C2-O3-C4-C5 178°; O1-C2-C13-C14 177°", "delta_e_kj_per_mol": 1.6}
{"conformer": "4", "shape": "O1-C2-O3-C4 1°; C2-O3-C4-C5 75°; O1-C2-C13-C14 -180°", "delta_e_kj_per_mol": 2.7}
{"conformer": "5", "shape": "O1-C2-O3-C4 -1°; C2-O3-C4-C5 178°; O1-C2-C13-C14 -1°", "delta_e_kj_per_mol": 3.6}

O=C(O[C@H]1C[C@H]2NCOC[C@H]21)[C@H]1CCCSC1

{"conformer": "1", "shape": "O1-C2-O3-C4 -1°; C2-O3-C4-C5 174°; O1-C2-C12-C13 5°", "delta_e_kj_per_mol": 0.0}
{"conformer": "2", "shape": "O1-C2-O3-C4 3°; C2-O3-C4-C5 74°; O1-C2-C12-C13 -165°", "delta_e_kj_per_mol": 5.9}
{"conformer": "3", "shape": "O1-C2-O3-C4 2°; C2-O3-C4-C5 -177°; O1-C2-C12-C13 -165°", "delta_e_kj_per_mol": 5.9}
{"conformer": "4", "shape": "O1-C2-O3-C4 1°; C2-O3-C4-C5 -179°; O1-C2-C12-C13 -168°", "delta_e_kj_per_mol": 5.9}
{"conformer": "5", "shape": "O1-C2-O3-C4 1°; C2-O3-C4-C5 179°; O1-C2-C12-C13 11°", "delta_e_kj_per_mol": 17.2}